## Conformers, computed (gas phase, atoms numbered as in the SMILES, hydrogens last, machine-learned potential, ±0.1 kcal/mol)

### CC/C=C(/C)NC(C)=O

| conformer | shape | relative energy (kcal/mol) |
| --- | --- | --- |
| 1 | C1-C2-C3-C4 92°; C3-C4-N6-C7 155°; C4-N6-C7-C8 -178° | 0.00 |
| 2 | C1-C2-C3-C4 87°; C3-C4-N6-C7 168°; C4-N6-C7-C8 177° | 0.01 |
| 3 | C1-C2-C3-C4 -118°; C3-C4-N6-C7 59°; C4-N6-C7-C8 173° | 0.18 |

### CC/C=C(/C)[Si](C)(C)C

| conformer | shape | relative energy (kcal/mol) |
| --- | --- | --- |
| 1 | C1-C2-C3-C4 -113°; C3-C4-Si6-C7 -66° | 0.00 |
| 2 | C1-C2-C3-C4 -112°; C3-C4-Si6-C7 -21° | 1.04 |

### CC/C=C(\C)[Si](C)(C)C

| conformer | shape | relative energy (kcal/mol) |
| --- | --- | --- |
| 1 | C1-C2-C3-C4 111°; C3-C4-Si6-C7 -3° | 0.00 |
| 2 | C1-C2-C3-C4 99°; C3-C4-Si6-C7 120° | 0.04 |
| 3 | C1-C2-C3-C4 2°; C3-C4-Si6-C7 122° | 4.21 |

### CC/C=C(/C)c1ccc(OC)cc1

| conformer | shape | relative energy (kcal/mol) |
| --- | --- | --- |
| 1 | C1-C2-C3-C4 -116°; C3-C4-C6-C7 58°; C8-C9-O10-C11 0° | 0.00 |
| 2 | C1-C2-C3-C4 -115°; C3-C4-C6-C7 -125°; C8-C9-O10-C11 0° | 0.04 |
| 3 | C1-C2-C3-C4 -127°; C3-C4-C6-C7 128°; C8-C9-O10-C11 180° | 0.08 |

### CC/C=C(\C)c1ccc(OC)cc1

| conformer | shape | relative energy (kcal/mol) |
| --- | --- | --- |
| 1 | C1-C2-C3-C4 122°; C3-C4-C6-C7 -147°; C8-C9-O10-C11 1° | 0.00 |
| 2 | C1-C2-C3-C4 96°; C3-C4-C6-C7 149°; C8-C9-O10-C11 0° | 0.00 |
| 3 | C1-C2-C3-C4 -116°; C3-C4-C6-C7 -36°; C8-C9-O10-C11 0° | 0.05 |
| 4 | C1-C2-C3-C4 -106°; C3-C4-C6-C7 -144°; C8-C9-O10-C11 180° | 0.07 |

### CC/C=C(/C)c1ccncc1

| conformer | shape | relative energy (kcal/mol) |
| --- | --- | --- |
| 1 | C1-C2-C3-C4 -116°; C3-C4-C6-C7 -125° | 0.00 |
| 2 | C1-C2-C3-C4 125°; C3-C4-C6-C7 -126° | 0.11 |
| 3 | C1-C2-C3-C4 -129°; C3-C4-C6-C7 -56° | 0.11 |
| 4 | C1-C2-C3-C4 -106°; C3-C4-C6-C7 -86° | 0.56 |